Calculated forces (eV/Å, ±0.009) and positions (Å), distorted molecules. Atoms in the order of the SMILES, hydrogens last

## C#CC[C@@H](F)COc1ccccc1

Energy above the relaxed shape: 2.302 eV

Forces:
C1 0.827 2.637 -0.723
C2 -0.373 -1.395 0.558
C3 0.039 -2.444 -1.101
C4 -4.802 3.346 -1.617
F5 0.686 -0.139 0.196
C6 2.118 -3.401 1.744
O7 0.253 2.860 6.898
C8 0.021 -3.032 -10.237
C9 2.118 -1.991 -2.487
C10 4.325 3.076 3.884
C11 -3.169 -0.301 1.421
C12 4.854 1.702 3.547
C13 -3.320 -0.393 -2.230
H14 -0.514 -1.764 0.484
H15 0.975 -0.003 -0.756
H16 1.094 1.375 2.165
H17 0.959 -0.655 -0.035
H18 -0.086 1.254 -0.211
H19 -0.414 0.805 -0.122
H20 -1.927 0.218 1.203
H21 -2.486 -0.720 -0.810
H22 -0.082 -0.669 -2.003
H23 -0.847 -0.069 0.343
H24 -0.249 -0.293 -0.108

Positions:
C1 0.370 -1.928 3.512
C2 0.729 -0.811 3.206
C3 1.109 0.535 2.822
C4 -0.026 1.244 2.318
F5 0.306 2.596 2.074
C6 -0.693 0.799 0.997
O7 0.390 0.538 0.073
C8 0.027 0.166 -1.032
C9 -1.289 -0.084 -1.568
C10 -1.521 -0.716 -2.925
C11 -0.419 -0.787 -3.788
C12 0.806 -0.475 -3.364
C13 1.150 -0.038 -1.975
H14 0.124 -2.879 3.785
H15 1.810 0.461 2.031
H16 1.534 1.042 3.597
H17 -0.903 1.368 3.007
H18 -1.113 -0.237 1.203
H19 -1.421 1.451 0.585
H20 -2.049 -0.170 -0.880
H21 -2.480 -0.951 -3.161
H22 -0.601 -1.126 -4.743
H23 1.692 -0.527 -4.032
H24 2.155 0.270 -1.692

## COC[C@@H]1CC[C@H]1c1ccc(C#N)cc1

Energy above the relaxed shape: 7.539 eV

Forces:
C1 7.613 -6.636 3.036
O2 -1.601 1.227 2.792
C3 -5.765 2.639 0.674
C4 -1.456 -0.411 -4.807
C5 -10.793 -3.034 4.904
C6 0.638 -0.160 -6.249
C7 -3.586 0.423 3.818
C8 1.954 10.105 4.432
C9 -2.228 0.903 1.485
C10 2.069 2.710 -0.637
C11 -1.932 2.733 -6.077
C12 0.896 -13.739 9.616
N13 -0.263 8.829 -5.901
C14 2.100 5.881 4.614
C15 -3.166 -13.585 -6.184
H16 -6.490 0.932 -2.206
H17 1.699 2.979 -0.550
H18 -0.652 0.798 -1.764
H19 3.467 -0.965 0.151
H20 0.766 0.737 -0.638
H21 2.555 -0.579 0.839
H22 2.326 -0.250 1.485
H23 7.328 2.086 -4.172
H24 1.492 1.209 1.895
H25 0.562 -0.611 0.416
H26 2.225 -0.588 0.047
H27 0.655 -1.042 -0.837
H28 -0.400 -0.427 0.439
H29 -0.467 -3.100 -1.715
H30 0.453 0.932 1.097

Positions:
C1 -0.683 3.629 1.782
O2 0.028 2.353 1.043
C3 0.149 2.476 -0.325
C4 0.614 1.256 -0.896
C5 0.714 1.342 -2.569
C6 0.139 -0.165 -2.478
C7 -0.287 0.039 -1.148
C8 -0.125 -1.137 -0.216
C9 0.232 -0.921 1.144
C10 0.130 -1.979 2.068
C11 0.052 -3.285 1.655
C12 0.297 -4.260 2.481
N13 0.360 -5.360 3.232
C14 -0.304 -3.528 0.235
C15 -0.293 -2.308 -0.524
H16 -1.579 3.797 1.523
H17 0.050 4.272 1.530
H18 -0.520 3.279 2.868
H19 -1.115 2.788 -0.689
H20 0.712 3.346 -0.559
H21 1.464 0.915 -0.437
H22 -0.264 1.856 -3.037
H23 1.471 1.611 -3.029
H24 -0.634 -0.547 -3.318
H25 0.957 -0.843 -2.615
H26 -1.429 0.379 -1.115
H27 0.169 0.110 1.597
H28 0.469 -1.699 3.053
H29 -0.372 -4.491 -0.024
H30 -0.586 -2.608 -1.590

## CP(C)(=O)[C@@H]1CCC[C@H]1CO

Energy above the relaxed shape: 7.877 eV

Forces:
C1 -5.723 -2.436 2.069
P2 6.627 -6.080 -12.400
C3 6.734 1.997 1.925
O4 -1.110 -0.123 4.148
C5 -6.165 8.621 10.348
C6 1.840 -5.992 -0.365
C7 -4.662 0.692 3.412
C8 -3.287 4.689 8.811
C9 1.954 -2.286 -9.726
C10 4.761 -2.117 4.197
O11 2.117 0.365 -0.029
H12 0.808 0.543 -0.154
H13 0.631 0.764 -1.988
H14 2.185 -0.044 1.109
H15 -1.523 0.288 -0.750
H16 -0.861 -0.130 1.063
H17 -2.426 -1.982 -0.329
H18 0.033 -0.813 -1.333
H19 0.857 0.741 0.302
H20 0.020 3.134 -0.717
H21 2.521 0.859 -1.749
H22 0.292 -0.060 -2.606
H23 1.863 0.166 -0.683
H24 -0.171 -2.339 -1.796
H25 -0.333 0.413 0.043
H26 -5.366 2.462 -0.158
H27 -1.337 -0.917 -2.033
H28 -0.281 -0.411 -0.609

Positions:
C1 0.351 -2.222 -0.913
P2 1.170 -0.728 -0.681
C3 2.569 -1.211 0.140
O4 1.574 -0.373 -2.220
C5 0.419 0.432 -0.040
C6 0.134 0.135 1.641
C7 -1.064 0.819 2.074
C8 -1.602 1.558 0.703
C9 -1.059 0.708 -0.187
C10 -1.174 1.443 -1.778
O11 -0.993 0.532 -2.790
H12 0.813 -3.072 -1.401
H13 -0.008 -2.660 0.143
H14 -0.678 -2.074 -1.494
H15 3.365 -1.865 -0.305
H16 2.554 -1.624 1.120
H17 3.364 -0.246 0.290
H18 0.957 1.387 0.197
H19 1.002 0.279 2.236
H20 0.039 -1.118 1.807
H21 -2.013 0.148 2.516
H22 -0.953 1.355 3.130
H23 -2.754 1.526 0.807
H24 -1.310 2.695 0.955
H25 -1.538 -0.278 -0.236
H26 -2.126 1.613 -1.817
H27 -0.420 2.275 -1.441
H28 -0.030 0.291 -2.718

## C[S@@](=O)[C@@H]1N[C@@H]1Cl

Energy above the relaxed shape: 3.330 eV

Forces:
C1 3.611 9.941 10.283
S2 -0.412 -1.903 -3.397
O3 -0.849 -0.300 -0.967
C4 3.014 -0.532 -2.526
N5 -6.340 1.438 2.493
C6 4.772 3.152 3.307
Cl7 -0.429 -0.211 0.238
H8 0.697 0.844 0.616
H9 -1.962 -0.759 2.360
H10 -2.615 -8.917 -12.636
H11 3.125 -1.447 1.878
H12 -1.320 -1.110 0.091
H13 -1.291 -0.194 -1.740

Positions:
C1 0.358 -1.919 -0.888
S2 0.148 -0.096 -1.078
O3 -1.299 0.192 -1.185
C4 0.381 0.357 0.529
N5 -0.659 0.701 1.254
C6 0.083 1.755 0.715
Cl7 -0.207 2.880 -0.587
H8 1.375 -2.188 -0.626
H9 -0.205 -2.210 -0.097
H10 0.282 -2.482 -1.533
H11 1.092 -0.211 0.940
H12 -1.445 0.751 0.616
H13 0.758 2.214 1.534